# Calculated reaction energies (isolated molecules, 298.15 K, from a machine-learned potential, ±2 kJ/mol)

reaction	ΔH (kJ/mol)
N#CC(CO)CO + C ⇌ CCO + N#CCCO	15
N#CC(CO)CO + O ⇌ NC(=O)C(CO)CO	-89
N#CCC(Br)CO ⇌ C=C(Br)CC#N + O	46
N#CCC(Br)CO + C ⇌ C#N + CCC(Br)CO	31
N#CCCC(CO)B(O)O + C ⇌ CCO + N#CCCCB(O)O	20
N#CCCC(CO)B(O)O + ClCl ⇌ N#CCC(Cl)C(CO)B(O)O + Cl	-123
N#Cc1ccc(CC(CO)C2CO2)cc1 ⇌ C=C(Cc1ccc(C#N)cc1)C1CO1 + O	37
N#Cc1ccc(CC(CO)C2CO2)cc1 + O ⇌ N#Cc1ccc(CC(CO)C(O)CO)cc1	-90